Computed positions (Å), a molecule relaxed and distorted. Atoms in the order of the SMILES, hydrogens last

Cc1ccc([C@@](N)(C#N)CC2CCC2)cc1

Relaxed:
atom,x (Å),y (Å),z (Å)
C1,0.374,2.002,3.967
C2,0.468,1.643,2.512
C3,-0.485,2.100,1.599
C4,-0.391,1.792,0.249
C5,0.661,1.009,-0.225
C6,0.681,0.639,-1.700
N7,0.462,1.846,-2.497
C8,1.974,0.001,-2.050
N9,2.973,-0.485,-2.373
C10,-0.444,-0.355,-2.040
C11,-0.408,-1.664,-1.281
C12,-0.930,-1.734,0.177
C13,-1.542,-3.111,-0.160
C14,-1.475,-2.718,-1.652
C15,1.619,0.556,0.676
C16,1.520,0.870,2.027
H17,0.889,2.943,4.167
H18,-0.663,2.122,4.274
H19,0.830,1.235,4.589
H20,-1.312,2.703,1.951
H21,-1.132,2.162,-0.446
H22,0.496,1.618,-3.484
H23,1.193,2.522,-2.316
H24,-1.387,0.162,-1.851
H25,-0.395,-0.560,-3.115
H26,0.585,-2.115,-1.341
H27,-1.707,-0.986,0.339
H28,-0.207,-1.672,0.986
H29,-0.846,-3.918,0.065
H30,-2.515,-3.353,0.260
H31,-2.398,-2.230,-1.969
H32,-1.207,-3.482,-2.379
H33,2.446,-0.050,0.328
H34,2.273,0.506,2.714

25.9 kcal/mol higher:
atom,x (Å),y (Å),z (Å)
C1,0.374,2.002,3.967
C2,0.468,1.643,2.512
C3,-0.485,2.100,1.599
C4,-0.391,1.792,0.249
C5,0.661,1.009,-0.225
C6,0.681,0.639,-1.700
N7,0.462,1.846,-2.497
C8,1.974,0.001,-2.050
N9,2.973,-0.485,-2.373
C10,-0.444,-0.355,-2.040
C11,-0.408,-1.664,-1.281
C12,-0.930,-1.734,0.177
C13,-1.347,-3.063,-0.244
C14,-1.475,-2.718,-1.652
C15,1.619,0.556,0.676
C16,1.520,0.870,2.027
H17,0.889,2.943,4.167
H18,-0.663,2.122,4.274
H19,0.830,1.235,4.589
H20,-1.312,2.703,1.951
H21,-1.132,2.162,-0.446
H22,0.496,1.618,-3.484
H23,1.193,2.522,-2.316
H24,-1.387,0.162,-1.851
H25,-0.395,-0.560,-3.115
H26,0.585,-2.115,-1.341
H27,-1.707,-0.986,0.339
H28,-0.207,-1.672,0.986
H29,-0.846,-3.918,0.065
H30,-2.515,-3.353,0.260
H31,-2.398,-2.230,-1.969
H32,-1.207,-3.482,-2.379
H33,2.446,-0.050,0.328
H34,2.273,0.506,2.714